# Calculated reaction energies (isolated molecules, 298.15 K, ±0.8 kcal/mol)

| reaction | heat of reaction (kcal/mol) | Gibbs energy of reaction (kcal/mol) |
| --- | --- | --- |
| CCc1cccc2cc(-c3ccccc3)[nH]c12 + C = CC + Cc1cccc2cc(-c3ccccc3)[nH]c12 | 2.4 | 1.3 |
| CCc1cccc2cc(Br)[nH]c12 + ClCl = ClCCc1cccc2cc(Br)[nH]c12 + Cl | -29.2 | -28.1 |